Acidities (calculated, gas phase, 298.15 K, machine-learned potential, ±0.02 eV)

NCc1ccon1

{"ion_formed": "[NH-]Cc1ccon1", "atom": "N", "deprotonation_enthalpy_ev": 16.777}

C#Cc1cncc(C(C)C)c1

{"ion_formed": "[C-]#Cc1cncc(C(C)C)c1", "atom": "C", "deprotonation_enthalpy_ev": 15.922}

CNS(=O)(=O)c1nc(S(C)(=O)=O)n(CC=O)n1

{"ion_formed": "CNS(=O)(=O)c1nc(S(C)(=O)=O)n([CH-]C=O)n1", "atom": "C", "deprotonation_enthalpy_ev": 14.286}
{"ion_formed": "C[N-]S(=O)(=O)c1nc(S(C)(=O)=O)n(CC=O)n1", "atom": "N", "deprotonation_enthalpy_ev": 14.639}
{"ion_formed": "[CH2-]S(=O)(=O)c1nc(S(=O)(=O)NC)nn1CC=O", "atom": "C", "deprotonation_enthalpy_ev": 14.873}

COCC(=O)Nc1cccc(C(F)(F)F)c1

{"ion_formed": "COCC(=O)[N-]c1cccc(C(F)(F)F)c1", "atom": "N", "deprotonation_enthalpy_ev": 14.785}
{"ion_formed": "CO[CH-]C(=O)Nc1cccc(C(F)(F)F)c1", "atom": "C", "deprotonation_enthalpy_ev": 15.711}

CS(=O)(=O)CC(=S)Br

{"ion_formed": "CS(=O)(=O)[CH-]C(=S)Br", "atom": "C", "deprotonation_enthalpy_ev": 13.860}
{"ion_formed": "[CH2-]S(=O)(=O)CC(=S)Br", "atom": "C", "deprotonation_enthalpy_ev": 15.246}

C#CC1CCNCS1

{"ion_formed": "[C-]#CC1CCNCS1", "atom": "C", "deprotonation_enthalpy_ev": 16.190}

CCN1CCC(C=O)CC1=O

{"ion_formed": "CCN1CC[C-](C=O)CC1=O", "atom": "C", "deprotonation_enthalpy_ev": 15.385}
{"ion_formed": "CCN1CCC(C=O)[CH-]C1=O", "atom": "C", "deprotonation_enthalpy_ev": 15.849}